## Isomers (computed, isolated molecules, 298.15 K)

### C9H15NO3 (±0.2 kcal/mol)

isomer                       ΔH relative to the lowest isomer listed (kcal/mol)
C=C[C@@H](CN)OC/C=C\OC(C)=O  0.7
C=C[C@@H](CN)OC/C=C/OC(C)=O  0.0

### C16H24N2OSi (±0.3 kcal/mol)

isomer                                            ΔH relative to the lowest isomer listed (kcal/mol)
C[Si](C)(C)[C@@H](Cc1cccnc1)[C@@H](CO)c1ccc[nH]1  0.6
C[Si](C)(C)[C@@H](Cc1cccnc1)[C@H](CO)c1ccc[nH]1   0.0

### C10H11N4OP (±0.7 kcal/mol)

isomer                       ΔH relative to the lowest isomer listed (kcal/mol)
CP(C)c1cc(/C=N/O)c2cncnc2n1  45.6
CP(C)c1ncnc2nccc(C(N)=O)c12  0.0

### C9H12F2O2 (±0.2 kcal/mol)

isomer                          ΔH relative to the lowest isomer listed (kcal/mol)
O=C(/C=C\[C@@H](O)C(F)F)C1CCC1  0.0
O=C(/C=C/[C@@H](O)C(F)F)C1CCC1  0.0

### C9H15NO2 (±0.2 kcal/mol)

isomer                     ΔH relative to the lowest isomer listed (kcal/mol)
CC(=O)CC(=O)/N=C\C(C)(C)C  3.1
CC(=O)CC(=O)/N=C/C(C)(C)C  0.0

### C13H13F3O (±0.3 kcal/mol)

isomer                            ΔH relative to the lowest isomer listed (kcal/mol)
OC/C=C(\c1ccc(C(F)(F)F)cc1)C1CC1  0.2
OC/C=C(/c1ccc(C(F)(F)F)cc1)C1CC1  0.0

### C12H18N2Si (±0.7 kcal/mol)

isomer                              ΔH relative to the lowest isomer listed (kcal/mol)
C[Si](C)(C)c1ccccc1/N=N/C1CC1       40.4
C[Si](C)(C)[C@@H](N)Cc1ccc(C#N)cc1  0.0

### C8H6BrF (±0.2 kcal/mol)

isomer              ΔH relative to the lowest isomer listed (kcal/mol)
F/C=C/c1cccc(Br)c1  0.7
F/C=C\c1cccc(Br)c1  0.0